Conformers, calculated (isolated molecules, atoms numbered as in the SMILES, hydrogens last, machine-learned potential, ±0.1 kcal/mol):

O=S(=O)(NC1CCCC1)[C@H]1CCN[C@@H]2CCCO[C@H]2CC1:

| conformer | shape | energy above the lowest (kcal/mol) |
| --- | --- | --- |
| 1 | O1-S2-N4-C5 -15°; S2-N4-C5-C6 170°; O1-S2-C10-C11 176°; N13 on C14 equatorial; C20 on C19 equatorial | 0.00 |
| 2 | O1-S2-N4-C5 136°; S2-N4-C5-C6 159°; O1-S2-C10-C11 169°; N13 on C14 equatorial; C20 on C19 equatorial | 0.12 |
| 3 | O1-S2-N4-C5 -123°; S2-N4-C5-C6 -82°; O1-S2-C10-C11 177°; N13 on C14 equatorial; C20 on C19 equatorial | 0.17 |
| 4 | O1-S2-N4-C5 -142°; S2-N4-C5-C6 -156°; O1-S2-C10-C11 63°; N13 on C14 equatorial; C20 on C19 equatorial | 1.59 |
| 5 | O1-S2-N4-C5 -152°; S2-N4-C5-C6 -160°; O1-S2-C10-C11 -49°; N13 on C14 equatorial; C20 on C19 equatorial | 1.68 |

O=S(=O)(NC1CCCC1)[C@H]1CCN[C@@H]2CCCO[C@@H]2CC1:

| conformer | shape | energy above the lowest (kcal/mol) |
| --- | --- | --- |
| 1 | O1-S2-N4-C5 -135°; S2-N4-C5-C6 75°; O1-S2-C10-C11 -180°; N13 on C14 equatorial; C20 on C19 axial | 0.00 |
| 2 | O1-S2-N4-C5 -154°; S2-N4-C5-C6 83°; O1-S2-C10-C11 -43°; N13 on C14 axial; C20 on C19 equatorial | 0.31 |
| 3 | O1-S2-N4-C5 19°; S2-N4-C5-C6 162°; O1-S2-C10-C11 55°; N13 on C14 axial; C20 on C19 equatorial | 0.32 |
| 4 | O1-S2-N4-C5 -118°; S2-N4-C5-C6 160°; O1-S2-C10-C11 56°; N13 on C14 equatorial; C20 on C19 axial | 0.50 |
| 5 | O1-S2-N4-C5 -120°; S2-N4-C5-C6 -71°; O1-S2-C10-C11 57°; N13 on C14 axial; C20 on C19 equatorial | 2.20 |